Distorted molecules: calculated positions (nm) and forces (kJ/mol/nm, ±9); atoms in the order of the SMILES, hydrogens last

CP(C)/C=C/C=C\C=C/S

Energy above the relaxed shape: 77.5 kJ/mol

| atom | x (nm) | y (nm) | z (nm) | Fx (kJ/mol/nm) | Fy (kJ/mol/nm) | Fz (kJ/mol/nm) |
| --- | --- | --- | --- | --- | --- | --- |
| C1 | -0.0526 | -0.3317 | 0.1670 | -772 | 589 | 4842 |
| P2 | 0.0439 | -0.1768 | 0.1915 | 182 | -316 | 427 |
| C3 | -0.0208 | -0.1293 | 0.3588 | 2621 | -521 | 518 |
| C4 | -0.0550 | -0.0686 | 0.0906 | -160 | -1398 | 1409 |
| C5 | -0.0012 | -0.0006 | -0.0066 | -1185 | 2601 | -1735 |
| C6 | -0.0853 | 0.0915 | -0.0874 | 426 | 858 | -744 |
| C7 | -0.0390 | 0.1763 | -0.1852 | 1669 | -2081 | 867 |
| C8 | 0.1051 | 0.1804 | -0.2260 | -1686 | 132 | 1051 |
| C9 | 0.1490 | 0.2607 | -0.3209 | 1500 | 225 | -1414 |
| S10 | 0.0441 | 0.3551 | -0.4209 | 732 | 1229 | -1310 |
| H11 | -0.0389 | -0.3746 | 0.0771 | 426 | -1328 | -2938 |
| H12 | -0.1603 | -0.3170 | 0.1917 | 547 | 50 | -510 |
| H13 | -0.0190 | -0.4027 | 0.2498 | -165 | 644 | -1125 |
| H14 | -0.1265 | -0.1297 | 0.3663 | -1001 | -64 | 131 |
| H15 | 0.0215 | -0.0284 | 0.3837 | -444 | -920 | -85 |
| H16 | 0.0281 | -0.2078 | 0.4275 | -932 | 1255 | -646 |
| H17 | -0.1598 | -0.0692 | 0.1136 | -567 | 284 | -227 |
| H18 | 0.1042 | 0.0036 | -0.0218 | 554 | -284 | -133 |
| H19 | -0.1931 | 0.1013 | -0.0678 | 511 | -517 | 150 |
| H20 | -0.1108 | 0.2266 | -0.2456 | -287 | 633 | -195 |
| H21 | 0.1830 | 0.1286 | -0.1738 | -155 | -448 | 365 |
| H22 | 0.2554 | 0.2577 | -0.3506 | -711 | 192 | 295 |
| H23 | 0.1428 | 0.4192 | -0.4995 | -1101 | -814 | 1007 |

C#CCc1cccc(CC#N)c1

Energy above the relaxed shape: 78.4 kJ/mol

| atom | x (nm) | y (nm) | z (nm) | Fx (kJ/mol/nm) | Fy (kJ/mol/nm) | Fz (kJ/mol/nm) |
| --- | --- | --- | --- | --- | --- | --- |
| C1 | -0.3041 | 0.2475 | -0.0443 | 670 | -3713 | 1640 |
| C2 | -0.2818 | 0.1347 | 0.0037 | -605 | 2396 | -948 |
| C3 | -0.2531 | -0.0010 | 0.0600 | -364 | 1616 | -1049 |
| C4 | -0.1134 | -0.0424 | 0.0392 | 2200 | -852 | 134 |
| C5 | -0.0715 | -0.1707 | 0.0769 | 368 | -745 | 63 |
| C6 | 0.0630 | -0.2192 | 0.0649 | -3562 | 330 | 537 |
| C7 | 0.1542 | -0.1343 | 0.0164 | 1934 | 2551 | -1338 |
| C8 | 0.1228 | -0.0017 | -0.0234 | -2251 | -246 | 261 |
| C9 | 0.2237 | 0.0980 | -0.0832 | -1342 | -858 | 1562 |
| C10 | 0.3549 | 0.0454 | -0.0788 | 7732 | -2377 | 431 |
| N11 | 0.4705 | 0.0041 | -0.0733 | -6006 | 2037 | -313 |
| C12 | -0.0154 | 0.0408 | -0.0124 | 2280 | -370 | -52 |
| H13 | -0.3294 | 0.3429 | -0.0796 | -82 | 515 | -245 |
| H14 | -0.3144 | -0.0715 | 0.0080 | -697 | -440 | -103 |
| H15 | -0.2768 | -0.0006 | 0.1641 | -278 | -87 | 660 |
| H16 | -0.1479 | -0.2370 | 0.1156 | 70 | -147 | 71 |
| H17 | 0.0837 | -0.3204 | 0.0914 | 224 | -356 | 161 |
| H18 | 0.2566 | -0.1628 | 0.0034 | 424 | -329 | 64 |
| H19 | 0.2009 | 0.1171 | -0.1837 | -532 | 370 | -1444 |
| H20 | 0.2193 | 0.1909 | -0.0280 | 31 | 253 | 98 |
| H21 | -0.0387 | 0.1411 | -0.0405 | -212 | 455 | -191 |